A relaxed molecule: computed positions (Å); atoms in no particular order

atom x y z
H1 0.583 -1.528 0.790
H2 -1.108 -0.226 0.544
C3 2.424 0.649 -0.504
C4 1.049 0.801 -0.710
Cl5 3.219 3.324 2.340
H6 4.155 1.289 0.603
H7 -3.846 -1.416 -0.096
C8 0.376 -0.061 -1.694
H9 -1.179 -1.307 -2.335
C10 -0.796 -0.686 -1.535
H11 0.503 3.314 1.521
H12 -0.687 1.952 -0.175
H13 -1.581 -3.737 0.932
C14 -2.914 0.152 -0.499
H15 0.910 -0.232 -2.621
C16 1.029 2.557 0.960
O17 -4.064 -0.505 -0.336
C18 0.110 -2.466 1.032
C19 -1.138 -2.780 0.698
C20 3.096 1.415 0.436
C21 -1.641 -0.674 -0.298
C22 2.388 2.361 1.168
H23 0.686 -3.202 1.570
C24 0.364 1.778 0.019
O25 -2.868 1.317 -0.774
O26 -2.047 -1.999 0.041
H27 2.970 -0.088 -1.078

Bonds of each atom but hydrogen, with their lengths:
C3: C4 1.399, C20 1.386, H27 1.082
C4: C3 1.399, C8 1.471, C24 1.398
Cl5: C22 1.730
C8: C4 1.471, C10 1.338, H15 1.083
C10: C8 1.338, H9 1.083, C21 1.498
C14: O17 1.334, C21 1.531, O25 1.198
C16: H11 1.079, C22 1.389, C24 1.391
O17: H7 0.967, C14 1.334
C18: H1 1.078, C19 1.330, H23 1.078
C19: H13 1.080, C18 1.330, O26 1.367
C20: C3 1.386, H6 1.079, C22 1.390
C21: H2 1.093, C10 1.498, C14 1.531, O26 1.427
C22: Cl5 1.730, C16 1.389, C20 1.390
C24: C4 1.398, H12 1.083, C16 1.391
O25: C14 1.198
O26: C19 1.367, C21 1.427

Double bonds: C8=C10, C14=O25, C18=C19
Aromatic bonds: C3:C4, C3:C20, C4:C24, C16:C22, C16:C24, C20:C22

C21 [C@@H]: H2, C10, C14 clockwise seen from O26
C10=C8 Z: C21 and C4 on the same side

SMILES: C=CO[C@@H](/C=C\c1ccc(Cl)cc1)C(=O)O

Atoms in the order of the SMILES: C18, C19, O26, C21, C10, C8, C4, C3, C20, C22, Cl5, C16, C24, C14, O25, O17